Computed binding of pairs of molecules (isolated molecules, best geometry found, against the relaxed molecules far apart, ±0.4 kJ/mol)

pair: energy gained on contact (kJ/mol); closest contact
CN(C=O)CN with hydrogen sulfide (S): 21.6; O···H 2.09 Å
CCN(C)C=O with uracil (O=c1cc[nH]c(=O)[nH]1): 38.5; O···H 1.84 Å

17
CN(C=O)CN and S, energy gained on contact 21.6 kJ/mol
C 1.8098 -0.0751 1.2370
N 0.6921 0.4609 0.4957
C -0.2895 1.1538 1.1098
O -1.2941 1.5870 0.5692
C 0.6024 0.1546 -0.9313
N 0.1530 -1.1689 -1.2735
H 2.7509 0.3010 0.8356
H 1.7311 0.2214 2.2802
H 1.8221 -1.1650 1.1931
H -0.0943 1.3084 2.1808
H 1.5948 0.3096 -1.3543
H -0.0807 0.8815 -1.3602
H -0.7925 -1.3314 -0.9500
H 0.7559 -1.8880 -0.9010
S -3.4226 -0.6970 -0.7478
H -2.7401 0.3874 -0.3433
H -3.1983 -0.4401 -2.0401